Reaction enthalpies from bond strengths (calculated, gas phase, 298.15 K, bond dissociation enthalpies in kJ/mol, from a machine-learned potential, ±1.9 kJ/mol):

O=C(CBr)NCS + hydrogen fluoride (F) -> O=C(F)CBr + NCS; broken C-N in O=C(CBr)NCS 406.8, F-H in hydrogen fluoride (F) 570.3; formed C-F in O=C(F)CBr 491.7, N-H in NCS 421.2; ΔH 977.1 - 912.9 = 64.2 kJ/mol